## Computed geometry and vibrations of CN(C)c1cccc(/C=C/CC(F)(F)F)c1, C12H14F3N (gas phase, Å, at the energy minimum)

30
CN(C)c1cccc(/C=C/CC(F)(F)F)c1 C12H14F3N
C -1.239 2.774 -0.361
N -1.672 2.175 0.884
C -2.031 3.106 1.934
C -1.079 0.977 1.262
C -1.179 0.503 2.584
C -0.612 -0.710 2.941
C 0.072 -1.483 2.011
C 0.188 -1.032 0.696
C 0.907 -1.869 -0.272
C 0.872 -1.753 -1.603
C 1.629 -2.665 -2.516
C 2.644 -1.931 -3.355
F 3.587 -1.347 -2.611
F 3.265 -2.763 -4.200
F 2.074 -0.970 -4.096
C -0.372 0.196 0.337
H -1.478 2.125 -1.202
H -0.163 2.981 -0.380
H -1.776 3.707 -0.504
H -2.461 3.994 1.479
H -1.173 3.406 2.547
H -2.786 2.675 2.589
H -1.691 1.081 3.336
H -0.702 -1.051 3.963
H 0.515 -2.426 2.298
H 1.502 -2.668 0.159
H 0.268 -0.989 -2.076
H 0.961 -3.167 -3.217
H 2.167 -3.425 -1.953
H -0.238 0.549 -0.673

Harmonic vibrations (cm^-1): 15, 38, 44, 57, 90, 114, 132, 176, 192, 216, 254, 280, 285, 301, 368, 378, 418, 454, 478, 495, 543, 548, 559, 604, 636, 664, 699, 735, 781, 824, 860, 867, 888, 906, 947, 980, 992, 1003, 1026, 1080, 1086, 1119, 1134, 1147, 1155, 1180, 1183, 1197, 1240, 1272, 1281, 1301, 1329, 1334, 1354, 1360, 1382, 1406, 1449, 1474, 1478, 1492, 1498, 1504, 1520, 1534, 1540, 1625, 1653, 1712, 2985, 2990, 3063, 3087, 3091, 3123, 3135, 3140, 3144, 3171, 3181, 3197, 3221, 3228
Zero-point energy: 631.7 kJ/mol
Entropy at 298.15 K (vibrations below 60 cm^-1 counted as 60): 531.0 J/(mol K)
Rotational constants (GHz): 1.016, 0.208, 0.180